Computed conformers of ON(CN[C@H]1C[C@@H]2CCS[C@@H]2C1)c1ccns1 (isolated molecules, atoms numbered as in the SMILES, hydrogens last, ±0.1 kcal/mol)

conformer	shape	relative energy (kcal/mol)
1	H18-O1-N2-C3 -115°; O1-N2-C3-N4 -51°; N2-C3-N4-C5 -68°; C3-N4-C5-C6 90°; O1-N2-C13-C14 -18°	0.00
2	H18-O1-N2-C3 -115°; O1-N2-C3-N4 -52°; N2-C3-N4-C5 -73°; C3-N4-C5-C6 90°; O1-N2-C13-C14 -17°	0.00
3	H18-O1-N2-C3 122°; O1-N2-C3-N4 -67°; N2-C3-N4-C5 -55°; C3-N4-C5-C6 180°; O1-N2-C13-C14 16°	0.22
4	H18-O1-N2-C3 -73°; O1-N2-C3-N4 68°; N2-C3-N4-C5 91°; C3-N4-C5-C6 171°; O1-N2-C13-C14 168°	0.58
5	H18-O1-N2-C3 -118°; O1-N2-C3-N4 -49°; N2-C3-N4-C5 -64°; C3-N4-C5-C6 174°; O1-N2-C13-C14 -13°	0.67